A relaxed molecule, calculated positions (Å). Atoms in the order of the SMILES, hydrogens last

| atom | x (Å) | y (Å) | z (Å) |
| --- | --- | --- | --- |
| C1 | -3.701 | -0.022 | -0.983 |
| C2 | -2.375 | -0.156 | -0.854 |
| C3 | -1.718 | -0.343 | 0.427 |
| C4 | -0.392 | -0.474 | 0.612 |
| C5 | 0.562 | -0.460 | -0.550 |
| O6 | 1.091 | -1.495 | -0.918 |
| C7 | 0.902 | 0.827 | -1.216 |
| C8 | 0.418 | 1.984 | -0.747 |
| C9 | 1.828 | 0.729 | -2.389 |
| C10 | 0.189 | -0.681 | 1.955 |
| C11 | 1.588 | -0.209 | 2.275 |
| C12 | 1.303 | -1.675 | 2.182 |
| H13 | -4.351 | -0.048 | -0.119 |
| H14 | -4.160 | 0.114 | -1.951 |
| H15 | -1.753 | -0.129 | -1.742 |
| H16 | -2.365 | -0.399 | 1.297 |
| H17 | 0.682 | 2.924 | -1.211 |
| H18 | -0.246 | 2.009 | 0.104 |
| H19 | 2.020 | 1.714 | -2.808 |
| H20 | 2.771 | 0.274 | -2.092 |
| H21 | 1.403 | 0.088 | -3.159 |
| H22 | -0.535 | -0.596 | 2.754 |
| H23 | 1.754 | 0.225 | 3.249 |
| H24 | 2.156 | 0.243 | 1.474 |
| H25 | 1.263 | -2.244 | 3.098 |
| H26 | 1.668 | -2.204 | 1.316 |

Bonds of each atom but hydrogen, with their lengths:
C1: C2 1.339, H13 1.082, H14 1.080
C2: C1 1.339, C3 1.452, H15 1.085
C3: C2 1.452, C4 1.345, H16 1.086
C4: C3 1.345, C5 1.504, C10 1.478
C5: C4 1.504, O6 1.219, C7 1.488
O6: C5 1.219
C7: C5 1.488, C8 1.339, C9 1.498
C8: C7 1.339, H17 1.081, H18 1.080
C9: C7 1.498, H19 1.087, H20 1.088, H21 1.088
C10: C4 1.478, C11 1.511, C12 1.510, H22 1.082
C11: C10 1.511, C12 1.496, H23 1.079, H24 1.081
C12: C10 1.510, C11 1.496, H25 1.079, H26 1.078

Double bonds: C1=C2, C3=C4, C5=O6, C7=C8

SMILES: C=C/C=C(\C(=O)C(=C)C)C1CC1